Calculated enthalpies of homolysis (gas phase, 298.15 K, ±2 kJ/mol)

C=CC1CCN(O)C(=O)C1

bond: radicals formed; enthalpy of homolysis (kJ/mol)
- N-O: C=CC1CC[N]C(=O)C1 + [OH]; 301
- O-H: C=CC1CCN([O])C(=O)C1 + [H]; 351
- C-H: C=C[C]1CCN(O)C(=O)C1 + [H]; 352
- C-H: C=CC1C[CH]N(O)C(=O)C1 + [H]; 383
- C-H: C=CC1[CH]C(=O)N(O)CC1 + [H]; 395
- C-C: [CH]=C + O=C1C[CH]CCN1O; 418
- C-H: C=CC1[CH]CN(O)C(=O)C1 + [H]; 422
- C-H: C=[C]C1CCN(O)C(=O)C1 + [H]; 451
- C-H: [CH]=CC1CCN(O)C(=O)C1 + [H]; 465

O=[N+]([O-])c1cncs1

- C-N: O=[N+][O-] + [c]1cncs1; 304
- C-H: O=[N+]([O-])c1cn[c]s1 + [H]; 467
- C-H: O=[N+]([O-])c1[c]ncs1 + [H]; 488

C#Cc1cccc(N)n1

- N-H: C#Cc1cccc([NH])n1 + [H]; 400
- C-N: C#Cc1ccc[c]n1 + [NH2]; 441
- C-H: C#Cc1c[c]cc(N)n1 + [H]; 470
- C-H: C#Cc1cc[c]c(N)n1 + [H]; 474
- C-H: C#Cc1[c]ccc(N)n1 + [H]; 482
- C-H: [C]#Cc1cccc(N)n1 + [H]; 550
- C-C: [C]#C + Nc1ccc[c]n1; 558

O=C(NCS)NCC1CC1

- C-S: [CH2]NC(=O)NCC1CC1 + [SH]; 293
- C-N: [NH]C(=O)NCC1CC1 + [CH2]S; 358
- S-H: O=C(NC[S])NCC1CC1 + [H]; 371
- C-N: [NH]C(=O)NCS + [CH2]C1CC1; 373
- C-H: O=C(N[CH]S)NCC1CC1 + [H]; 388
- C-C: [CH2]NC(=O)NCS + [CH]1CC1; 389
- C-H: O=C(N[CH]C1CC1)NCS + [H]; 389
- C-N: O=[C]NCC1CC1 + [NH]CS; 395
- C-N: O=[C]NCS + [NH]CC1CC1; 401
- N-H: O=C([N]CS)NCC1CC1 + [H]; 425
- N-H: O=C([N]CC1CC1)NCS + [H]; 433
- C-H: O=C(NCS)NC[C]1CC1 + [H]; 449
- C-H: O=C(NCS)NCC1[CH]C1 + [H]; 457

CC(C)c1sccc1CC1(S(N)(=O)=O)CNC1

- C-C: [CH3] + C[CH]c1sccc1CC1(S(N)(=O)=O)CNC1; 312
- N-S: CC(C)c1sccc1CC1([S](=O)=O)CNC1 + [NH2]; 323
- C-S: CC(C)c1sccc1C[C]1CNC1 + N[S](=O)=O; 328
- C-C: [CH2]c1ccsc1C(C)C + NS(=O)(=O)[C]1CNC1; 345
- C-H: C[C](C)c1sccc1CC1(S(N)(=O)=O)CNC1 + [H]; 367
- C-H: CC(C)c1sccc1[CH]C1(S(N)(=O)=O)CNC1 + [H]; 373
- C-H: CC(C)c1sccc1CC1(S(N)(=O)=O)[CH]NC1 + [H]; 389
- N-H: CC(C)c1sccc1CC1(S(N)(=O)=O)C[N]C1 + [H]; 395
- C-H: [CH2]C(C)c1sccc1CC1(S(N)(=O)=O)CNC1 + [H]; 427
- C-C: C[CH]C + NS(=O)(=O)C1(Cc2[c]scc2)CNC1; 446
- C-C: CC(C)c1[c]ccs1 + [CH2]C1(S(N)(=O)=O)CNC1; 449
- N-H: CC(C)c1sccc1CC1(S([NH])(=O)=O)CNC1 + [H]; 450
- C-H: CC(C)c1sc[c]c1CC1(S(N)(=O)=O)CNC1 + [H]; 477
- C-H: CC(C)c1s[c]cc1CC1(S(N)(=O)=O)CNC1 + [H]; 491

C=CC(OC(=O)CCCO)c1ccc(Cl)cc1

- C-O: C=C[CH]c1ccc(Cl)cc1 + [O]C(=O)CCCO; 287
- C-H: C=C[C](OC(=O)CCCO)c1ccc(Cl)cc1 + [H]; 341
- C-C: [CH2]C(=O)OC(C=C)c1ccc(Cl)cc1 + [CH2]CO; 369
- C-C: [CH2]CC(=O)OC(C=C)c1ccc(Cl)cc1 + [CH2]O; 370
- C-C: C=C[CH]OC(=O)CCCO + Clc1cc[c]cc1; 370
- C-C: [CH]=C + O=C(CCCO)O[CH]c1ccc(Cl)cc1; 371
- C-H: C=CC(OC(=O)CC[CH]O)c1ccc(Cl)cc1 + [H]; 395
- C-C: C=CC(O[C]=O)c1ccc(Cl)cc1 + [CH2]CCO; 400
- C-O: [CH2]CCC(=O)OC(C=C)c1ccc(Cl)cc1 + [OH]; 403
- C-H: C=CC(OC(=O)[CH]CCO)c1ccc(Cl)cc1 + [H]; 404
- C-Cl: C=CC(OC(=O)CCCO)c1cc[c]cc1 + [Cl]; 406
- C-H: C=CC(OC(=O)C[CH]CO)c1ccc(Cl)cc1 + [H]; 418
- C-O: C=CC([O])c1ccc(Cl)cc1 + O=[C]CCCO; 428
- O-H: C=CC(OC(=O)CCC[O])c1ccc(Cl)cc1 + [H]; 443
- C-H: C=[C]C(OC(=O)CCCO)c1ccc(Cl)cc1 + [H]; 460
- C-H: [CH]=CC(OC(=O)CCCO)c1ccc(Cl)cc1 + [H]; 469
- C-H: C=CC(OC(=O)CCCO)c1[c]cc(Cl)cc1 + [H]; 475
- C-H: C=CC(OC(=O)CCCO)c1c[c]c(Cl)cc1 + [H]; 480

O=C1CCC([N+](=O)[O-])O1

- C-N: O=C1CC[CH]O1 + O=[N+][O-]; 246
- C-H: O=C1[CH]CC([N+](=O)[O-])O1 + [H]; 403
- C-H: O=C1CC[C]([N+](=O)[O-])O1 + [H]; 403
- C-H: O=C1C[CH]C([N+](=O)[O-])O1 + [H]; 418

C#CCC(C=O)COC

- C-C: C#C[CH2] + COC[CH]C=O; 295
- C-C: C#CC[CH]C=O + [CH2]OC; 329
- C-C: C#CC[CH]COC + [CH]=O; 353
- C-O: C#CCC(C=O)C[O] + [CH3]; 356
- C-O: C#CCC([CH2])C=O + C[O]; 363
- C-H: C#CCC([C]=O)COC + [H]; 375
- C-H: C#C[CH]C(C=O)COC + [H]; 378
- C-H: C#CC[C](C=O)COC + [H]; 379
- C-H: C#CCC([CH]OC)C=O + [H]; 399
- C-H: C#CCC(C=O)CO[CH2] + [H]; 405
- C-C: [C]#C + [CH2]C(C=O)COC; 529
- C-H: [C]#CCC(C=O)COC + [H]; 562